## Calculated reaction thermochemistry (gas phase, 298.15 K, machine-learned potential, ±3 kJ/mol)

reaction,type,heat of reaction (kJ/mol),ΔG (kJ/mol)
CSc1cc(C)cc(Cc2ccccc2)n1 + ClCl (chlorine) ⇌ Cc1cc(Cc2ccccc2)nc(SCCl)c1 + Cl (hydrogen chloride),chlorination of a saturated carbon,-113,-107
CSc1cc(C)cc(Cc2ccccc2)n1 + O[N+](=O)[O-] (nitric acid) ⇌ CSc1cc(C)cc(Cc2ccccc2[N+](=O)[O-])n1 + O (water),nitration of the aromatic ring with nitric acid,-124,-113
CSc1cc(C)cc(Cc2ccccc2)n1 + O[N+](=O)[O-] (nitric acid) ⇌ CSc1cc(C)cc(Cc2ccc([N+](=O)[O-])cc2)n1 + O (water),nitration of the aromatic ring with nitric acid,-130,-122
CSc1cc(C)cc(Cc2ccccc2)n1 + ClCl (chlorine) ⇌ CSc1cc(CCl)cc(Cc2ccccc2)n1 + Cl (hydrogen chloride),chlorination of a saturated carbon,-109,-103
CSc1cc(C)cc(Cc2ccccc2)n1 + ClCl (chlorine) ⇌ CSc1nc(Cc2ccccc2)cc(C)c1Cl + Cl (hydrogen chloride),chlorination of the aromatic ring,-122,-115
CSc1cc(C)cc(Cc2ccccc2)n1 + ClCl (chlorine) ⇌ CSc1cc(C)cc(Cc2ccccc2Cl)n1 + Cl (hydrogen chloride),chlorination of the aromatic ring,-127,-122
CSc1cc(C)cc(Cc2ccccc2)n1 + OO (hydrogen peroxide) ⇌ Cc1cc(Cc2ccccc2)nc(S(C)=O)c1 + O (water),oxidation of the sulfur atom with hydrogen peroxide,-206,-199
CC(=O)NCC(=O)c1cccc(C)c1 + CN (methylamine) ⇌ CN=C(CNC(C)=O)c1cccc(C)c1 + O (water),imine formation with methylamine,1,6
CC(=O)NCC(=O)c1cccc(C)c1 + O[N+](=O)[O-] (nitric acid) ⇌ CC(=O)NCC(=O)c1ccc([N+](=O)[O-])c(C)c1 + O (water),nitration of the aromatic ring with nitric acid,-113,-103
CC(=O)NCC(=O)c1cccc(C)c1 + O (water) ⇌ CC(=O)NCC(O)(O)c1cccc(C)c1,hydration of the carbonyl group,-21,31
CC(=O)NCC(=O)c1cccc(C)c1 + NO (hydroxylamine) ⇌ CC(=O)NCC(=NO)c1cccc(C)c1 + O (water),oxime formation,-39,-29
CC(=O)NCC(=O)c1cccc(C)c1 + O (water) ⇌ CC(=O)O (acetic acid) + Cc1cccc(C(=O)CN)c1,hydrolysis of the C(=O)-N bond,29,22
CC(=O)NCC(=O)c1cccc(C)c1 + O[N+](=O)[O-] (nitric acid) ⇌ CC(=O)NCC(=O)c1cccc(C)c1[N+](=O)[O-] + O (water),nitration of the aromatic ring with nitric acid,-97,-86
CC(=O)NCC(=O)c1cccc(C)c1 + C (methane) ⇌ CC (ethane) + Cc1cccc(C(=O)CNC=O)c1,exchange of groups with methane,37,37
CC(=O)NCC(=O)c1cccc(C)c1 + CO (methanol) ⇌ COC(O)(CNC(C)=O)c1cccc(C)c1,addition of methanol to the carbonyl group,-32,24
CC(=O)Nc1cc(CN)nc(C(=O)O)c1 + O[N+](=O)[O-] (nitric acid) ⇌ CC(=O)Nc1cc(CN)nc(C(=O)O)c1[N+](=O)[O-] + O (water),nitration of the aromatic ring with nitric acid,-84,-76
CC(=O)Nc1cc(CN)nc(C(=O)O)c1 + ClCl (chlorine) ⇌ NCc1cc(NC(=O)CCl)cc(C(=O)O)n1 + Cl (hydrogen chloride),chlorination of a saturated carbon,-106,-101
CC(=O)Nc1cc(CN)nc(C(=O)O)c1 ⇌ CC(=O)Nc1ccnc(CN)c1 + O=C=O (carbon dioxide),loss of carbon dioxide,-10,-56
CC(=O)Nc1cc(CN)nc(C(=O)O)c1 + C (methane) ⇌ CC (ethane) + NCc1cc(NC=O)cc(C(=O)O)n1,exchange of groups with methane,39,38
CC(=O)Nc1cc(CN)nc(C(=O)O)c1 + CN (methylamine) ⇌ CNC(=O)c1cc(NC(C)=O)cc(CN)n1 + O (water),condensation of the acid with methylamine,-37,-35
CC(=O)Nc1cc(CN)nc(C(=O)O)c1 + O (water) ⇌ CC(=O)O (acetic acid) + NCc1cc(N)cc(C(=O)O)n1,hydrolysis of the C(=O)-N bond,-4,-9
CC(=O)Nc1cc(CN)nc(C(=O)O)c1 + ClCl (chlorine) ⇌ CC(=O)Nc1cc(C(=O)O)nc(C(N)Cl)c1 + Cl (hydrogen chloride),chlorination of a saturated carbon,-141,-137
CC(=O)Nc1cc(CN)nc(C(=O)O)c1 + ClCl (chlorine) ⇌ CC(=O)Nc1cc(CN)nc(C(=O)O)c1Cl + Cl (hydrogen chloride),chlorination of the aromatic ring,-102,-99
COC(=O)c1nc([N+](=O)[O-])c[nH]1 + ClCl (chlorine) ⇌ COC(=O)c1nc([N+](=O)[O-])c(Cl)[nH]1 + Cl (hydrogen chloride),chlorination of the aromatic ring,-94,-92
COC(=O)c1nc([N+](=O)[O-])c[nH]1 + O (water) ⇌ CO (methanol) + O=C(O)c1nc([N+](=O)[O-])c[nH]1,hydrolysis of the C(=O)-O bond,18,14
COC(=O)c1nc([N+](=O)[O-])c[nH]1 + ClCl (chlorine) ⇌ O=C(OCCl)c1nc([N+](=O)[O-])c[nH]1 + Cl (hydrogen chloride),chlorination of a saturated carbon,-113,-109
COC(=O)c1nc([N+](=O)[O-])c[nH]1 + C (methane) ⇌ COC=O (methyl formate) + Cc1nc([N+](=O)[O-])c[nH]1,exchange of groups with methane,24,12
COC(=O)c1nc([N+](=O)[O-])c[nH]1 + 3 [H][H] (hydrogen) ⇌ COC(=O)c1nc(N)c[nH]1 + 2 O (water),reduction of the nitro group with hydrogen,-472,-459
COC(=O)c1nc([N+](=O)[O-])c[nH]1 + O[N+](=O)[O-] (nitric acid) ⇌ COC(=O)c1nc([N+](=O)[O-])c([N+](=O)[O-])[nH]1 + O (water),nitration of the aromatic ring with nitric acid,-67,-62
ClCCCc1cccs1 ⇌ C=CCc1cccs1 (2-allylthiophene) + Cl (hydrogen chloride),loss of hydrogen chloride,68,22
ClCCCc1cccs1 + O (water) ⇌ OCCCc1cccs1 + Cl (hydrogen chloride),exchange of chlorine for hydroxyl,29,29
ClCCCc1cccs1 + O[N+](=O)[O-] (nitric acid) ⇌ O=[N+]([O-])c1csc(CCCCl)c1 + O (water),nitration of the aromatic ring with nitric acid,-121,-115
ClCCCc1cccs1 + ClCl (chlorine) ⇌ ClC(Cl)CCc1cccs1 + Cl (hydrogen chloride),chlorination of a saturated carbon,-114,-112
ClCCCc1cccs1 + O[N+](=O)[O-] (nitric acid) ⇌ O=[N+]([O-])c1ccc(CCCCl)s1 + O (water),nitration of the aromatic ring with nitric acid,-113,-106
ClCCCc1cccs1 + C (methane) ⇌ CCCc1cccs1 + CCl (chloromethane),exchange of groups with methane,23,16
ClCCCc1cccs1 + ClCl (chlorine) ⇌ ClCC(Cl)Cc1cccs1 + Cl (hydrogen chloride),chlorination of a saturated carbon,-124,-120
ClCCCc1cccs1 + ClCl (chlorine) ⇌ ClCCCc1ccc(Cl)s1 + Cl (hydrogen chloride),chlorination of the aromatic ring,-106,-104
CC(=O)NCCC(C)C(C)(C)C + ClCl (chlorine) ⇌ CC(=O)NCCC(C)C(C)(C)CCl + Cl (hydrogen chloride),chlorination of a saturated carbon,-122,-118
CC(=O)NCCC(C)C(C)(C)C + ClCl (chlorine) ⇌ CC(CCNC(=O)CCl)C(C)(C)C + Cl (hydrogen chloride),chlorination of a saturated carbon,-113,-106
CC(=O)NCCC(C)C(C)(C)C + O (water) ⇌ CC(=O)O (acetic acid) + CC(CCN)C(C)(C)C,hydrolysis of the C(=O)-N bond,30,23
CC(=O)NCCC(C)C(C)(C)C + C (methane) ⇌ CC (ethane) + CC(=O)NCCCC(C)(C)C,exchange of groups with methane,8,1
CC(=O)NCCC(C)C(C)(C)C + C (methane) ⇌ CC(C)(C)C (neopentane) + CCCCNC(C)=O,exchange of groups with methane,3,-2